# Conformers (computed, isolated molecules, atoms numbered as in the SMILES, hydrogens last, machine-learned potential, ±0.4 kJ/mol)

## CCOC(=O)OCC

{"conformer": "1", "shape": "C1-C2-O3-C4 -180°; C2-O3-C4-O5 0°; O3-C4-O6-C7 -180°; C4-O6-C7-C8 179°", "relative_energy_kj_per_mol": 0.00}
{"conformer": "2", "shape": "C1-C2-O3-C4 82°; C2-O3-C4-O5 2°; O3-C4-O6-C7 -179°; C4-O6-C7-C8 -179°", "relative_energy_kj_per_mol": 0.12}
{"conformer": "3", "shape": "C1-C2-O3-C4 82°; C2-O3-C4-O5 2°; O3-C4-O6-C7 -178°; C4-O6-C7-C8 82°", "relative_energy_kj_per_mol": 0.28}
{"conformer": "4", "shape": "C1-C2-O3-C4 -82°; C2-O3-C4-O5 -1°; O3-C4-O6-C7 -179°; C4-O6-C7-C8 82°", "relative_energy_kj_per_mol": 0.28}
{"conformer": "5", "shape": "C1-C2-O3-C4 180°; C2-O3-C4-O5 179°; O3-C4-O6-C7 178°; C4-O6-C7-C8 -82°", "relative_energy_kj_per_mol": 12.56}

## CCOC(=O)OC[C@@H]1CO1

{"conformer": "1", "shape": "C1-C2-O3-C4 180°; C2-O3-C4-O5 1°; O3-C4-O6-C7 -179°; C4-O6-C7-C8 87°; O6-C7-C8-C9 -100°", "relative_energy_kj_per_mol": 0.00}
{"conformer": "2", "shape": "C1-C2-O3-C4 82°; C2-O3-C4-O5 3°; O3-C4-O6-C7 -178°; C4-O6-C7-C8 86°; O6-C7-C8-C9 -100°", "relative_energy_kj_per_mol": 0.16}
{"conformer": "3", "shape": "C1-C2-O3-C4 -178°; C2-O3-C4-O5 0°; O3-C4-O6-C7 180°; C4-O6-C7-C8 79°; O6-C7-C8-C9 148°", "relative_energy_kj_per_mol": 0.51}
{"conformer": "4", "shape": "C1-C2-O3-C4 -81°; C2-O3-C4-O5 -2°; O3-C4-O6-C7 179°; C4-O6-C7-C8 79°; O6-C7-C8-C9 148°", "relative_energy_kj_per_mol": 0.66}
{"conformer": "5", "shape": "C1-C2-O3-C4 82°; C2-O3-C4-O5 1°; O3-C4-O6-C7 -180°; C4-O6-C7-C8 79°; O6-C7-C8-C9 148°", "relative_energy_kj_per_mol": 0.76}

## CCOC(=O)OCCC(C)=O

{"conformer": "1", "shape": "C1-C2-O3-C4 180°; C2-O3-C4-O5 1°; O3-C4-O6-C7 179°; C4-O6-C7-C8 79°; O6-C7-C8-C9 175°", "relative_energy_kj_per_mol": 0.00}
{"conformer": "2", "shape": "C1-C2-O3-C4 -82°; C2-O3-C4-O5 -2°; O3-C4-O6-C7 180°; C4-O6-C7-C8 -79°; O6-C7-C8-C9 -175°", "relative_energy_kj_per_mol": 0.11}
{"conformer": "3", "shape": "C1-C2-O3-C4 81°; C2-O3-C4-O5 7°; O3-C4-O6-C7 175°; C4-O6-C7-C8 -88°; O6-C7-C8-C9 65°", "relative_energy_kj_per_mol": 1.28}
{"conformer": "4", "shape": "C1-C2-O3-C4 82°; C2-O3-C4-O5 2°; O3-C4-O6-C7 179°; C4-O6-C7-C8 -177°; O6-C7-C8-C9 70°", "relative_energy_kj_per_mol": 1.54}
{"conformer": "5", "shape": "C1-C2-O3-C4 81°; C2-O3-C4-O5 1°; O3-C4-O6-C7 179°; C4-O6-C7-C8 -81°; O6-C7-C8-C9 -68°", "relative_energy_kj_per_mol": 2.31}